Electron affinities of radicals, calculated (isolated molecules, 298.15 K, from a machine-learned potential, ±0.02 eV):

radical: anion, electron affinity (eV)
CC(C)([CH]C#N)C(=O)O: CC(C)([CH-]C#N)C(=O)O, 2.094
CC(C)(CC#N)C([O])=O: CC(C)(CC#N)C(=O)[O-], 3.964